## Computed bonds broken and formed (gas phase, 298.15 K, bond dissociation enthalpies in kcal/mol, machine-learned potential, ±0.5 kcal/mol)

ON=Cc1cscn1 + ammonia, N -> Nc1nc(C=NO)cs1 + hydrogen, [H][H]: ΔH 9.5 kcal/mol
  broken: C-H in ON=Cc1cscn1 111.9, N-H in ammonia, N 107.2
  formed: C-N in Nc1nc(C=NO)cs1 105.5, H-H in hydrogen, [H][H] 104.1

ON=Cc1ncccn1 + hydrogen, [H][H] -> C=NO + pyrimidine, c1cncnc1: ΔH -2.3 kcal/mol
  broken: C-C in ON=Cc1ncccn1 107.8, H-H in hydrogen, [H][H] 104.1
  formed: C-H in C=NO 105.3, C-H in pyrimidine, c1cncnc1 108.9